# Computed deprotonation enthalpies (gas phase, 298.15 K, ±0.6 kcal/mol)

## CC(C)CNC(=O)c1cccc(CO)c1

| ion formed | atom | deprotonation enthalpy (kcal/mol) |
| --- | --- | --- |
| CC(C)C[N-]C(=O)c1cccc(CO)c1 | N | 348.9 |
| CC(C)CNC(=O)c1cccc(C[O-])c1 | O | 361.2 |

## CC(C)CNC(=O)c1cccc(Cl)c1

| ion formed | atom | deprotonation enthalpy (kcal/mol) |
| --- | --- | --- |
| CC(C)C[N-]C(=O)c1cccc(Cl)c1 | N | 347.4 |

## CC(C)CNC(=O)c1cccc(F)c1

| ion formed | atom | deprotonation enthalpy (kcal/mol) |
| --- | --- | --- |
| CC(C)C[N-]C(=O)c1cccc(F)c1 | N | 348.4 |

## CC(C)CNC(=O)c1cccc(N(C)C)c1

| ion formed | atom | deprotonation enthalpy (kcal/mol) |
| --- | --- | --- |
| CC(C)C[N-]C(=O)c1cccc(N(C)C)c1 | N | 353.7 |

## CC(C)CNC(=O)c1cccc(S(C)(=O)=O)c1

| ion formed | atom | deprotonation enthalpy (kcal/mol) |
| --- | --- | --- |
| CC(C)C[N-]C(=O)c1cccc(S(C)(=O)=O)c1 | N | 343.5 |
| [CH2-]S(=O)(=O)c1cccc(C(=O)NCC(C)C)c1 | C | 358.4 |

## CC(C)CNC(=O)c1cccc(S)c1

| ion formed | atom | deprotonation enthalpy (kcal/mol) |
| --- | --- | --- |
| CC(C)CNC(=O)c1cccc([S-])c1 | S | 333.5 |
| CC(C)C[N-]C(=O)c1cccc(S)c1 | N | 349.2 |

## CC(C)c1cccc(C(=O)NCC#N)c1

| ion formed | atom | deprotonation enthalpy (kcal/mol) |
| --- | --- | --- |
| CC(C)c1cccc(C(=O)[N-]CC#N)c1 | N | 337.7 |
| CC(C)c1cccc(C(=O)N[CH-]C#N)c1 | C | 358.7 |

## CC(C)c1cccc(C(=O)NCC(=O)O)c1

| ion formed | atom | deprotonation enthalpy (kcal/mol) |
| --- | --- | --- |
| CC(C)c1cccc(C(=O)NCC(=O)[O-])c1 | O | 330.1 |
| CC(C)c1cccc(C(=O)[N-]CC(=O)O)c1 | N | 333.9 |
| CC(C)c1cccc(C(=O)N[CH-]C(=O)O)c1 | C | 353.6 |